## Geometry of C[C@@H]1CCN[C@]2(S(N)(=O)=O)CCNC[C@H]12, C9H19N3O2S, computed (isolated molecules, Å, at the energy minimum)

34
C[C@@H]1CCN[C@]2(S(N)(=O)=O)CCNC[C@H]12 C9H19N3O2S
C 1.2261 0.6037 -1.4747
C 0.7668 1.5793 1.4692
H -0.5627 3.2326 -1.2798
H -2.5362 -3.1233 0.6155
N 1.4476 -0.5357 -2.3502
H 1.5328 -2.6154 -2.2724
H 2.0660 0.6407 -0.7794
H -2.5209 -2.3574 2.1029
H 0.0278 -2.8627 -0.2941
H 1.2637 1.5081 -2.0787
S -2.0714 -0.9477 0.4608
C 0.0616 3.1185 -0.3927
C 1.3693 -1.7760 -1.5971
O -2.8253 -1.0371 -0.7553
H -0.7571 -2.0285 -1.6377
N 0.5633 -0.8384 1.1954
H 1.8024 1.6208 1.1247
C -0.2760 -0.7603 0.0359
H 1.1031 3.2351 -0.6927
C -0.0986 0.5925 -0.6877
H 0.6342 2.3931 2.1845
H 0.4587 -1.7400 1.6412
C 0.5147 0.2558 2.1683
H 2.1798 -1.7738 -0.8673
C -0.1863 1.7792 0.2925
O -2.4507 -0.0123 1.4802
H 1.2977 0.0624 2.9012
H -0.4420 0.3004 2.6949
N -2.0795 -2.4347 1.1972
C 0.0319 -1.9463 -0.8884
H 0.7473 -0.5415 -3.0833
H -0.9121 0.6789 -1.4163
H -0.1758 3.9341 0.2900
H -1.2002 1.7960 0.6934

Rotational constants (GHz): 0.713, 0.560, 0.437